Distorted molecules, computed positions (Å), relaxed positions (Å), forces (eV/Å, ±0.009) and work on the way back, half of force times distance (eV). Atoms in the order of the SMILES, hydrogens last

C[Si](C)(C)C=C=O:

C1: at (2.105, -0.224, -0.025); relaxed (2.008, -0.129, -0.099); force (-6.782, 7.541, -3.808); work (0.828)
Si2: at (0.087, -0.032, 0.049); relaxed (0.147, -0.062, -0.019); force (5.164, -2.092, 1.559); work (0.133)
C3: at (-0.433, -0.421, -1.502); relaxed (-0.604, -0.551, -1.654); force (-5.034, -6.265, -4.842); work (1.206)
C4: at (-0.615, -1.177, 1.263); relaxed (-0.501, -1.192, 1.316); force (1.062, -1.638, 3.887); work (0.176)
C5: at (-0.337, 1.614, 0.284); relaxed (-0.290, 1.705, 0.376); force (-1.016, 6.719, 1.439); work (0.348)
C6: at (-1.653, 2.014, 0.443); relaxed (-1.538, 2.084, 0.510); force (9.358, -2.208, -0.968); work (0.428)
O7: at (-2.670, 2.384, 0.652); relaxed (-2.662, 2.360, 0.616); force (-6.274, 1.912, 0.917); work (-0.065)
H8: at (2.516, 0.460, -0.847); relaxed (2.390, 0.530, -0.880); force (-0.991, -0.057, 1.003); work (0.044)
H9: at (2.429, -1.000, -0.388); relaxed (2.347, -1.141, -0.320); force (3.211, -8.883, -2.334); work (0.415)
H10: at (2.345, 0.179, 0.800); relaxed (2.454, 0.174, 0.848); force (2.835, 1.979, 6.159); work (0.297)
H11: at (-1.582, -0.444, -1.460); relaxed (-1.692, -0.470, -1.620); force (0.920, 0.266, 0.399); work (-0.086)
H12: at (-0.371, 0.147, -2.369); relaxed (-0.248, 0.094, -2.458); force (1.055, 1.225, -1.372); work (0.093)
H13: at (-0.424, -1.644, -1.898); relaxed (-0.356, -1.583, -1.907); force (0.715, 3.248, 1.215); work (0.118)
H14: at (-0.288, -2.278, 1.274); relaxed (-0.249, -2.233, 1.105); force (-1.080, 1.312, -0.964); work (0.090)
H15: at (-1.667, -1.008, 1.576); relaxed (-1.587, -1.122, 1.389); force (0.454, -0.480, -0.582); work (0.100)
H16: at (-0.064, -1.001, 2.277); relaxed (-0.085, -0.931, 2.289); force (-0.739, 0.502, -1.405); work (0.017)
H17: at (0.507, 2.600, 0.376); relaxed (0.465, 2.467, 0.508); force (-2.862, -3.082, -0.302); work (0.245)

Sum of the work: 4.388 eV. Energy above the relaxed shape: 4.529 eV

C#CC[C@@H]1C[C@H]1/C=C/c1ccc(OC)cc1:

C1: at (1.494, 3.501, 5.808); relaxed (1.477, 3.488, 5.834); force (1.673, 0.111, 4.661); work (0.046)
C2: at (1.033, 3.446, 4.739); relaxed (1.046, 3.434, 4.709); force (-1.647, -0.349, -4.811); work (0.064)
C3: at (0.534, 3.341, 3.346); relaxed (0.536, 3.333, 3.341); force (0.977, -0.280, 0.276); work (0.001)
C4: at (0.936, 2.036, 2.661); relaxed (0.937, 2.037, 2.678); force (-0.647, -0.464, 1.078); work (0.009)
C5: at (2.272, 1.925, 2.031); relaxed (2.281, 1.928, 2.036); force (-0.089, -0.192, -0.175); work (-0.001)
C6: at (1.029, 1.966, 1.169); relaxed (1.038, 1.989, 1.173); force (0.023, 1.408, -0.468); work (0.015)
C7: at (0.592, 0.779, 0.446); relaxed (0.599, 0.785, 0.454); force (0.821, -1.123, 1.572); work (0.006)
C8: at (0.011, 0.797, -0.732); relaxed (0.017, 0.802, -0.752); force (-0.859, -0.070, -1.872); work (0.016)
C9: at (-0.464, -0.357, -1.534); relaxed (-0.443, -0.359, -1.518); force (-0.025, -0.322, 0.441); work (0.004)
C10: at (-0.536, -1.675, -0.981); relaxed (-0.518, -1.647, -0.988); force (0.530, 1.840, -0.113); work (0.031)
C11: at (-0.911, -2.739, -1.746); relaxed (-0.945, -2.729, -1.751); force (-0.602, 1.149, -1.878); work (0.021)
C12: at (-1.304, -2.495, -3.104); relaxed (-1.316, -2.533, -3.080); force (-0.134, -2.589, 1.206); work (0.064)
O13: at (-1.773, -3.519, -3.921); relaxed (-1.750, -3.517, -3.911); force (0.571, 0.973, 0.384); work (0.009)
C14: at (-1.800, -4.817, -3.372); relaxed (-1.806, -4.826, -3.379); force (-1.112, 0.356, -0.056); work (0.002)
C15: at (-1.266, -1.247, -3.626); relaxed (-1.259, -1.252, -3.627); force (-0.222, 1.120, -1.476); work (-0.003)
C16: at (-0.859, -0.164, -2.870); relaxed (-0.831, -0.188, -2.853); force (0.421, -2.034, 2.103); work (0.048)
H17: at (1.830, 3.507, 6.828); relaxed (1.853, 3.544, 6.824); force (-0.058, 0.072, -0.494); work (0.002)
H18: at (0.910, 4.188, 2.768); relaxed (0.922, 4.170, 2.756); force (0.072, -0.037, 0.000); work (0.001)
H19: at (-0.525, 3.432, 3.362); relaxed (-0.551, 3.428, 3.355); force (-0.957, 0.039, -0.039); work (0.012)
H20: at (0.544, 1.128, 3.152); relaxed (0.553, 1.144, 3.154); force (0.233, 0.577, -0.275); work (0.005)
H21: at (2.884, 2.797, 2.075); relaxed (2.917, 2.801, 2.059); force (0.332, 0.409, -0.124); work (0.007)
H22: at (2.802, 0.994, 2.051); relaxed (2.799, 0.982, 2.088); force (0.128, -0.283, 0.162); work (0.005)
H23: at (0.858, 2.921, 0.639); relaxed (0.862, 2.926, 0.659); force (0.056, -0.592, 0.314); work (0.002)
H24: at (0.818, -0.184, 0.952); relaxed (0.779, -0.160, 0.958); force (-0.260, 0.608, -0.346); work (0.011)
H25: at (-0.119, 1.766, -1.218); relaxed (-0.125, 1.765, -1.235); force (-0.054, -0.144, 0.110); work (-0.001)
H26: at (-0.255, -1.797, 0.059); relaxed (-0.249, -1.821, 0.045); force (-0.067, -0.184, -0.102); work (0.003)
H27: at (-0.944, -3.691, -1.324); relaxed (-0.992, -3.707, -1.298); force (-0.093, -1.356, 0.455); work (0.019)
H28: at (-2.502, -4.868, -2.530); relaxed (-2.500, -4.881, -2.539); force (0.137, -0.044, -0.097); work (0.001)
H29: at (-2.158, -5.442, -4.172); relaxed (-2.162, -5.460, -4.185); force (-0.176, -0.265, -0.186); work (0.004)
H30: at (-0.846, -5.171, -3.070); relaxed (-0.819, -5.164, -3.058); force (0.980, -0.140, 0.323); work (0.015)
H31: at (-1.544, -1.088, -4.671); relaxed (-1.554, -1.114, -4.658); force (-0.008, -0.203, 0.378); work (0.005)
H32: at (-0.821, 0.781, -3.268); relaxed (-0.791, 0.802, -3.291); force (0.055, 2.011, -0.951); work (0.033)

Sum of the work: 0.455 eV. Energy above the relaxed shape: 0.444 eV

C=CO[C@@H](/C=C\OC(F)(F)F)[C@H]1CO1:

C1: at (-1.170, 1.832, 1.561); relaxed (-1.277, 1.886, 1.578); force (-3.503, 5.084, -2.478); work (0.304)
C2: at (-0.602, 1.127, 2.447); relaxed (-0.649, 1.121, 2.472); force (0.984, -1.471, 2.773); work (0.016)
O3: at (0.002, -0.039, 2.260); relaxed (-0.013, -0.063, 2.269); force (1.103, -1.193, 3.905); work (0.024)
C4: at (0.023, -0.605, 1.084); relaxed (0.003, -0.566, 0.935); force (-0.080, 2.461, -7.366); work (0.598)
C5: at (1.112, 0.198, 0.147); relaxed (1.013, 0.172, 0.114); force (-6.629, -1.023, -2.807); work (0.388)
C6: at (0.879, 0.715, -1.082); relaxed (0.786, 0.687, -1.085); force (-3.263, -2.524, 3.085); work (0.182)
O7: at (-0.427, 0.590, -1.655); relaxed (-0.470, 0.563, -1.667); force (-0.236, -0.348, 0.127); work (0.009)
C8: at (-0.599, 1.128, -2.875); relaxed (-0.617, 1.162, -2.866); force (-0.950, 1.583, 0.227); work (0.036)
F9: at (-1.895, 0.945, -3.321); relaxed (-1.853, 0.961, -3.271); force (2.367, 0.113, 1.037); work (0.077)
F10: at (0.249, 0.671, -3.757); relaxed (0.220, 0.666, -3.779); force (0.135, -0.816, -0.736); work (0.008)
F11: at (-0.349, 2.476, -2.848); relaxed (-0.393, 2.474, -2.803); force (-0.676, -0.795, 0.087); work (0.018)
C12: at (0.274, -2.021, 1.004); relaxed (0.324, -2.032, 1.061); force (2.101, -1.965, 0.766); work (0.085)
C13: at (0.863, -2.825, -0.115); relaxed (0.877, -2.795, -0.052); force (-0.642, 0.071, 3.272); work (0.100)
O14: at (1.654, -2.424, 1.052); relaxed (1.699, -2.402, 1.052); force (-0.054, -0.155, -1.056); work (-0.003)
H15: at (-1.344, 1.672, 0.505); relaxed (-1.342, 1.657, 0.527); force (0.484, -0.403, 0.144); work (0.005)
H16: at (-1.662, 2.817, 1.907); relaxed (-1.745, 2.791, 1.930); force (0.889, -1.782, -0.424); work (-0.019)
H17: at (-0.617, 1.366, 3.499); relaxed (-0.593, 1.392, 3.515); force (0.203, 0.195, -0.057); work (0.005)
H18: at (-0.962, -0.501, 0.553); relaxed (-0.996, -0.470, 0.503); force (0.448, 0.282, 0.381); work (-0.013)
H19: at (1.987, 0.287, 0.545); relaxed (2.003, 0.276, 0.530); force (5.164, 0.600, 2.254); work (0.021)
H20: at (1.461, 1.265, -1.669); relaxed (1.523, 1.217, -1.669); force (2.782, 2.017, -1.971); work (0.038)
H21: at (-0.249, -2.510, 1.766); relaxed (-0.273, -2.548, 1.805); force (-1.094, -1.111, 0.784); work (0.050)
H22: at (1.037, -2.295, -0.986); relaxed (1.097, -2.289, -0.984); force (0.663, 0.694, -1.684); work (0.020)
H23: at (0.699, -3.905, -0.123); relaxed (0.675, -3.855, -0.115); force (-0.198, 0.485, -0.265); work (0.013)

Sum of the work: 1.961 eV. Energy above the relaxed shape: 1.936 eV

C=C(C)C(=N)CN(C)C:

C1: at (0.600, -1.988, -1.736); relaxed (0.556, -1.974, -1.728); force (-1.592, 1.513, -0.393); work (0.044)
C2: at (1.153, -1.555, -0.612); relaxed (1.181, -1.583, -0.609); force (2.633, -4.369, 0.442); work (0.099)
C3: at (2.285, -2.436, 0.007); relaxed (2.304, -2.376, -0.013); force (-0.003, 1.999, 0.069); work (0.059)
C4: at (0.819, -0.389, 0.090); relaxed (0.816, -0.327, 0.083); force (-1.980, 4.061, 0.050); work (0.129)
N5: at (1.486, -0.003, 1.093); relaxed (1.518, 0.043, 1.084); force (1.219, -0.798, 0.661); work (-0.002)
C6: at (-0.358, 0.551, -0.494); relaxed (-0.353, 0.487, -0.445); force (0.761, -2.839, 4.446); work (0.202)
N7: at (-0.760, 1.531, 0.542); relaxed (-0.766, 1.521, 0.485); force (0.199, 1.168, -3.219); work (0.085)
C8: at (-1.625, 0.977, 1.528); relaxed (-1.574, 0.956, 1.555); force (0.649, -0.858, 1.593); work (0.047)
C9: at (-1.477, 2.578, -0.224); relaxed (-1.511, 2.565, -0.198); force (-1.831, 0.752, 1.821); work (0.050)
H10: at (-0.200, -1.334, -2.088); relaxed (-0.246, -1.405, -2.174); force (0.097, -0.550, -0.571); work (0.042)
H11: at (0.831, -2.882, -2.284); relaxed (0.849, -2.883, -2.234); force (0.230, -0.122, 0.109); work (0.005)
H12: at (3.177, -1.808, 0.006); relaxed (3.219, -1.787, 0.008); force (0.136, 0.090, 0.032); work (0.004)
H13: at (2.553, -3.286, -0.595); relaxed (2.472, -3.286, -0.585); force (-0.443, -0.538, -0.087); work (0.018)
H14: at (2.143, -2.632, 1.074); relaxed (2.081, -2.636, 1.021); force (-0.306, -0.315, -0.379); work (0.020)
H15: at (1.244, 0.904, 1.473); relaxed (1.148, 0.934, 1.420); force (-0.638, 0.094, -0.316); work (0.040)
H16: at (-0.016, 0.891, -1.397); relaxed (-0.041, 0.960, -1.379); force (0.580, 1.611, -2.016); work (0.030)
H17: at (-1.145, -0.158, -0.643); relaxed (-1.190, -0.182, -0.692); force (-0.989, -0.293, -0.499); work (0.038)
H18: at (-2.550, 0.534, 1.172); relaxed (-2.507, 0.516, 1.172); force (-0.278, -0.124, -0.461); work (-0.005)
H19: at (-1.041, 0.192, 2.052); relaxed (-1.016, 0.180, 2.076); force (-0.549, 0.301, -0.154); work (-0.011)
H20: at (-1.890, 1.727, 2.285); relaxed (-1.829, 1.737, 2.270); force (0.150, -0.048, -0.322); work (0.007)
H21: at (-2.484, 2.226, -0.633); relaxed (-2.430, 2.183, -0.666); force (1.211, 0.081, 0.196); work (0.028)
H22: at (-0.885, 3.008, -1.020); relaxed (-0.891, 3.018, -0.969); force (0.184, -0.052, 0.018); work (0.000)
H23: at (-1.780, 3.387, 0.521); relaxed (-1.791, 3.336, 0.518); force (0.561, -0.762, -1.016); work (0.018)

Sum of the work: 0.946 eV. Energy above the relaxed shape: 0.965 eV

N#CC[C@@H]1C(=O)N[C@H]1[SiH3]:

N1: at (1.842, -2.450, -1.532); relaxed (1.861, -2.468, -1.510); force (2.812, -0.656, -1.490); work (0.016)
C2: at (0.877, -2.243, -0.981); relaxed (0.864, -2.237, -0.972); force (-3.236, 0.802, 1.448); work (0.030)
C3: at (-0.386, -1.870, -0.318); relaxed (-0.375, -1.878, -0.282); force (0.858, -1.280, 1.846); work (0.043)
C4: at (-0.218, -0.596, 0.476); relaxed (-0.213, -0.571, 0.478); force (-0.331, 0.993, 0.204); work (0.012)
C5: at (-1.569, 0.048, 0.977); relaxed (-1.537, 0.031, 0.985); force (1.535, -0.900, -0.194); work (0.031)
O6: at (-2.373, -0.340, 1.770); relaxed (-2.392, -0.320, 1.752); force (-0.734, 0.350, 0.110); work (0.009)
N7: at (-1.356, 1.145, 0.190); relaxed (-1.372, 1.137, 0.202); force (-1.712, 0.446, 1.014); work (0.018)
C8: at (-0.079, 0.712, -0.342); relaxed (-0.080, 0.722, -0.382); force (0.097, -0.039, -2.364); work (0.047)
Si9: at (1.364, 1.846, 0.000); relaxed (1.380, 1.843, 0.019); force (0.798, -1.150, 0.713); work (0.015)
H10: at (-1.175, -1.778, -1.023); relaxed (-1.173, -1.789, -1.020); force (-0.603, 0.037, -0.719); work (-0.002)
H11: at (-0.658, -2.690, 0.417); relaxed (-0.649, -2.679, 0.404); force (0.219, 0.814, -0.953); work (0.012)
H12: at (0.530, -0.659, 1.272); relaxed (0.531, -0.666, 1.268); force (-0.213, -0.254, -0.111); work (0.001)
H13: at (-1.943, 1.983, 0.127); relaxed (-1.919, 1.978, 0.116); force (0.674, -0.441, -0.148); work (0.010)
H14: at (-0.187, 0.525, -1.459); relaxed (-0.157, 0.510, -1.451); force (0.336, 0.064, 1.105); work (0.009)
H15: at (2.612, 1.268, -0.563); relaxed (2.613, 1.268, -0.547); force (-0.217, 0.071, -0.002); work (0.000)
H16: at (1.499, 1.902, 1.470); relaxed (1.479, 1.936, 1.489); force (-0.012, 0.092, 0.007); work (0.002)
H17: at (1.151, 3.147, -0.521); relaxed (1.140, 3.185, -0.547); force (-0.273, 1.050, -0.468); work (0.028)

Sum of the work: 0.281 eV. Energy above the relaxed shape: 0.281 eV